**Conformers of C#CC(=C)CO/C=C\N(C)C, calculated (gas phase, atoms numbered as in the SMILES, hydrogens last, ±0.1 kcal/mol)**

conformer: shape | relative energy (kcal/mol)
1: C2-C3-C5-O6 176°; C3-C5-O6-C7 -79°; C5-O6-C7-C8 142°; C7-C8-N9-C10 52° | 0.00
2: C2-C3-C5-O6 177°; C3-C5-O6-C7 -81°; C5-O6-C7-C8 171°; C7-C8-N9-C10 -168° | 0.47
3: C2-C3-C5-O6 62°; C3-C5-O6-C7 71°; C5-O6-C7-C8 -149°; C7-C8-N9-C10 155° | 0.80
4: C2-C3-C5-O6 -61°; C3-C5-O6-C7 -71°; C5-O6-C7-C8 151°; C7-C8-N9-C10 -157° | 0.81
5: C2-C3-C5-O6 -179°; C3-C5-O6-C7 -176°; C5-O6-C7-C8 -146°; C7-C8-N9-C10 -16° | 1.05